Computed bonds broken and formed (isolated molecules, 298.15 K, bond dissociation enthalpies in kcal/mol, machine-learned potential, ±0.6 kcal/mol)

CC(C)c1nc2ccc(O)cc2[nH]1 + Cl (hydrogen chloride) -> CC(C)c1nc2cc(Cl)c(O)cc2[nH]1 + [H][H] (hydrogen)
Broken: C-H in CC(C)c1nc2ccc(O)cc2[nH]1 113.5, Cl-H in Cl (hydrogen chloride) 103.0
Formed: C-Cl in CC(C)c1nc2cc(Cl)c(O)cc2[nH]1 98.8, H-H in [H][H] (hydrogen) 104.1
ΔH = 216.5 - 202.9 = 13.6 kcal/mol